Bond lengths and angles, calculated (isolated molecules, atoms numbered as in the SMILES, hydrogens last)

COC(=O)c1cccc2ccc(C=O)cc12:

bond,length (Å)
C1-O2,1.432
O2-C3,1.343
C3=O4,1.208
C3-C5,1.491
C5:C6,1.379
C6:C7,1.407
C7:C8,1.369
C8:C9,1.414
C9:C10,1.421
C10:C11,1.364
C11:C12,1.414
C12-C13,1.477
C13=O14,1.210
C12:C15,1.374
C15:C16,1.420
C16:C5,1.431
C16:C9,1.422

angle,value (degrees)
C1-O2-C3,114.2
O2-C3-O4,122.4
O2-C3-C5,111.9
O4-C3-C5,125.8
C3-C5-C6,118.5
C3-C5-C16,121.5
C6-C5-C16,120.0
C5-C6-C7,121.2
C6-C7-C8,119.9
C7-C8-C9,120.7
C8-C9-C10,120.1
C8-C9-C16,119.9
C10-C9-C16,120.0
C9-C10-C11,121.0

COC(=O)c1cccc2ccc(CO)cc12:

bond,length (Å)
C1-O2,1.431
O2-C3,1.345
C3=O4,1.208
C3-C5,1.490
C5:C6,1.379
C6:C7,1.406
C7:C8,1.370
C8:C9,1.414
C9:C10,1.419
C10:C11,1.366
C11:C12,1.416
C12-C13,1.503
C13-O14,1.422
C12:C15,1.372
C15:C16,1.422
C16:C5,1.430
C16:C9,1.422

angle,value (degrees)
C1-O2-C3,114.2
O2-C3-O4,122.2
O2-C3-C5,111.8
O4-C3-C5,125.9
C3-C5-C6,118.3
C3-C5-C16,121.5
C6-C5-C16,120.1
C5-C6-C7,121.3
C6-C7-C8,119.8
C7-C8-C9,120.8
C8-C9-C10,120.4
C8-C9-C16,120.1
C10-C9-C16,119.6
C9-C10-C11,120.9

COC(=O)c1cccc2ccc(Cl)cc12:

bond,length (Å)
C1-O2,1.431
O2-C3,1.345
C3=O4,1.208
C3-C5,1.490
C5:C6,1.379
C6:C7,1.407
C7:C8,1.369
C8:C9,1.415
C9:C10,1.417
C10:C11,1.367
C11:C12,1.409
C12-Cl13,1.731
C12:C14,1.369
C14:C15,1.420
C15:C5,1.432
C15:C9,1.423

angle,value (degrees)
C1-O2-C3,114.2
O2-C3-O4,122.3
O2-C3-C5,111.9
O4-C3-C5,125.9
C3-C5-C6,118.4
C3-C5-C15,121.6
C6-C5-C15,120.0
C5-C6-C7,121.4
C6-C7-C8,119.7
C7-C8-C9,120.7
C8-C9-C10,120.2
C8-C9-C15,120.1
C10-C9-C15,119.6
C9-C10-C11,121.2

COC(=O)c1cccc2ccc(F)cc12:

bond,length (Å)
C1-O2,1.431
O2-C3,1.345
C3=O4,1.208
C3-C5,1.489
C5:C6,1.379
C6:C7,1.406
C7:C8,1.369
C8:C9,1.415
C9:C10,1.417
C10:C11,1.368
C11:C12,1.403
C12-F13,1.343
C12:C14,1.364
C14:C15,1.419
C15:C5,1.432
C15:C9,1.424

angle,value (degrees)
C1-O2-C3,114.1
O2-C3-O4,122.1
O2-C3-C5,112.0
O4-C3-C5,125.9
C3-C5-C6,118.5
C3-C5-C15,121.5
C6-C5-C15,120.0
C5-C6-C7,121.5
C6-C7-C8,119.6
C7-C8-C9,120.8
C8-C9-C10,120.1
C8-C9-C15,120.1
C10-C9-C15,119.8
C9-C10-C11,121.1